Reaction enthalpies from bond strengths, computed (isolated molecules, 298.15 K, bond dissociation enthalpies in kJ/mol, machine-learned potential, ±2 kJ/mol)

CC(=O)CC(=O)OCC=O + hydrogen peroxide (OO) -> O=CCOO + CC(=O)CC(=O)O: ΔH -16.9 kJ/mol
  broken: O-C in CC(=O)CC(=O)OCC=O 420.8, O-O in hydrogen peroxide (OO) 209.5
  formed: O-O in O=CCOO 190.4, C-O in CC(=O)CC(=O)O 456.8

C=CC(NC(C)=O)OC=CC(F)(F)F + hydrogen chloride (Cl) -> vinyl chloride (C=CCl) + CC(=O)NCOC=CC(F)(F)F: ΔH 39.4 kJ/mol
  broken: C-C in C=CC(NC(C)=O)OC=CC(F)(F)F 409.5, Cl-H in hydrogen chloride (Cl) 431.1
  formed: C-Cl in vinyl chloride (C=CCl) 396.0, C-H in CC(=O)NCOC=CC(F)(F)F 405.2

C#Cc1ncc(C(=O)OC)cn1 + hydrogen peroxide (OO) -> C#Cc1ncc(C(=O)O)cn1 + methyl hydroperoxide (COO): ΔH -10.6 kJ/mol
  broken: C-O in C#Cc1ncc(C(=O)OC)cn1 425.7, O-O in hydrogen peroxide (OO) 209.5
  formed: C-O in C#Cc1ncc(C(=O)O)cn1 461.5, O-O in methyl hydroperoxide (COO) 184.3